Calculated reaction thermochemistry (isolated molecules, 298.15 K, machine-learned potential, ±0.03 eV)

reaction	type	ΔH (eV)	ΔG (eV)
CC(=O)Nc1cnc(S(C)(=O)=O)nc1 + O (water) ⇌ CC(=O)O (acetic acid) + CS(=O)(=O)c1ncc(N)cn1	hydrolysis of the C(=O)-N bond	0.015	-0.047
CC(=O)Nc1cnc(S(C)(=O)=O)nc1 + ClCl (chlorine) ⇌ CS(=O)(=O)c1ncc(NC(=O)CCl)cn1 + Cl (hydrogen chloride)	chlorination of a saturated carbon	-1.133	-1.077
NC(=O)c1ccc(C(=O)O)nn1 + ClCl (chlorine) ⇌ NC(=O)c1nnc(C(=O)O)cc1Cl + Cl (hydrogen chloride)	chlorination of the aromatic ring	-0.943	-0.920
NC(=O)c1ccc(C(=O)O)nn1 + CO (methanol) ⇌ COC(=O)c1ccc(C(N)=O)nn1 + O (water)	esterification with methanol	-0.107	-0.068
BrC1C=CNC=C1 + O (water) ⇌ OC1CNC=CC1Br	addition of water to the C=C bond	-0.100	0.420
BrC1C=CNC=C1 + Br (hydrogen bromide) ⇌ BrC1C=CNC(Br)C1	addition of hydrogen bromide to the C=C bond	-0.443	0.043
CS(=O)(=O)CC(=O)Cl + O (water) ⇌ CS(=O)(=O)CC(=O)O + Cl (hydrogen chloride)	hydrolysis of the acyl chloride	-0.510	-0.476
CS(=O)(=O)CC(=O)Cl + ClCl (chlorine) ⇌ CS(=O)(=O)C(Cl)C(=O)Cl + Cl (hydrogen chloride)	chlorination of a saturated carbon	-0.939	-0.912
COC(=O)CN(C=O)COC(F)(F)F + ClCl (chlorine) ⇌ O=CN(COC(F)(F)F)CC(=O)OCCl + Cl (hydrogen chloride)	chlorination of a saturated carbon	-1.185	-1.147
COC(=O)CN(C=O)COC(F)(F)F + C (methane) ⇌ CCN(C=O)COC(F)(F)F + COC=O (methyl formate)	exchange of groups with methane	0.359	0.255
CC(S)=CN + C=CC=C (1,3-butadiene) ⇌ CC1(S)CC=CCC1N	Diels-Alder reaction with 1,3-butadiene	-1.546	-0.866
CC(S)=CN + Cl (hydrogen chloride) ⇌ CC(S)C(N)Cl	addition of hydrogen chloride to the C=C bond	-0.602	-0.112
CC(OC(F)(F)F)C(=O)O + ClCl (chlorine) ⇌ O=C(O)C(CCl)OC(F)(F)F + Cl (hydrogen chloride)	chlorination of a saturated carbon	-1.067	-1.044
CC(OC(F)(F)F)C(=O)O + CN (methylamine) ⇌ CNC(=O)C(C)OC(F)(F)F + O (water)	condensation of the acid with methylamine	-0.467	-0.442
CC(C)C=CCN(C)C + Cl (hydrogen chloride) ⇌ CC(C)C(Cl)CCN(C)C	addition of hydrogen chloride to the C=C bond	-0.682	-0.188
CC(C)C=CCN(C)C + Br (hydrogen bromide) ⇌ CC(C)CC(Br)CN(C)C	addition of hydrogen bromide to the C=C bond	-0.742	-0.255